# Conformers, computed (isolated molecules, atoms numbered as in the SMILES, hydrogens last, machine-learned potential, ±0.1 kcal/mol)

## COC(=O)C/C(O)=C\CO

| conformer | shape | relative energy (kcal/mol) |
| --- | --- | --- |
| 1 | C1-O2-C3-O4 0°; O2-C3-C5-C6 -137°; C3-C5-C6-O7 91°; C5-C6-O7-H16 -175°; C6-C8-C9-O10 94°; hydrogen bond O10-H···O4 2.04 Å | 0.00 |
| 2 | C1-O2-C3-O4 0°; O2-C3-C5-C6 146°; C3-C5-C6-O7 49°; C5-C6-O7-H16 -27°; C6-C8-C9-O10 67°; hydrogen bond O7-H···O4 1.87 Å | 0.87 |
| 3 | C1-O2-C3-O4 -1°; O2-C3-C5-C6 150°; C3-C5-C6-O7 47°; C5-C6-O7-H16 -28°; C6-C8-C9-O10 68°; hydrogen bond O7-H···O4 1.86 Å | 0.88 |
| 4 | C1-O2-C3-O4 0°; O2-C3-C5-C6 -137°; C3-C5-C6-O7 -54°; C5-C6-O7-H16 28°; C6-C8-C9-O10 110°; hydrogen bond O7-H···O4 1.90 Å | 1.09 |
| 5 | C1-O2-C3-O4 0°; O2-C3-C5-C6 136°; C3-C5-C6-O7 -84°; C5-C6-O7-H16 176°; C6-C8-C9-O10 -28°; hydrogen bond O10-H···O4 2.04 Å | 1.56 |

## COC(=O)C/C(O)=C/Cc1ccccc1

| conformer | shape | relative energy (kcal/mol) |
| --- | --- | --- |
| 1 | C1-O2-C3-O4 0°; O2-C3-C5-C6 -137°; C3-C5-C6-O7 -54°; C5-C6-O7-H21 29°; C6-C8-C9-C10 -103°; hydrogen bond O7-H···O4 1.91 Å | 0.00 |
| 2 | C1-O2-C3-O4 -1°; O2-C3-C5-C6 144°; C3-C5-C6-O7 52°; C5-C6-O7-H21 -30°; C6-C8-C9-C10 101°; hydrogen bond O7-H···O4 1.90 Å | 0.00 |
| 3 | C1-O2-C3-O4 -1°; O2-C3-C5-C6 141°; C3-C5-C6-O7 51°; C5-C6-O7-H21 -26°; C6-C8-C9-C10 175°; hydrogen bond O7-H···O4 1.91 Å | 1.45 |
| 4 | C1-O2-C3-O4 1°; O2-C3-C5-C6 -153°; C3-C5-C6-O7 72°; C5-C6-O7-H21 -163°; C6-C8-C9-C10 -49° | 2.07 |
| 5 | C1-O2-C3-O4 0°; O2-C3-C5-C6 159°; C3-C5-C6-O7 -71°; C5-C6-O7-H21 162°; C6-C8-C9-C10 71° | 2.27 |

## COC(=O)C/C(O)=C\Cc1ccccc1

| conformer | shape | relative energy (kcal/mol) |
| --- | --- | --- |
| 1 | C1-O2-C3-O4 3°; O2-C3-C5-C6 133°; C3-C5-C6-O7 65°; C5-C6-O7-H21 -35°; C6-C8-C9-C10 62°; hydrogen bond O7-H···O4 2.02 Å | 0.00 |
| 2 | C1-O2-C3-O4 1°; O2-C3-C5-C6 122°; C3-C5-C6-O7 59°; C5-C6-O7-H21 -28°; C6-C8-C9-C10 106°; hydrogen bond O7-H···O4 1.98 Å | 0.18 |
| 3 | C1-O2-C3-O4 0°; O2-C3-C5-C6 140°; C3-C5-C6-O7 54°; C5-C6-O7-H21 -32°; C6-C8-C9-C10 -109°; hydrogen bond O7-H···O4 1.91 Å | 0.26 |
| 4 | C1-O2-C3-O4 -1°; O2-C3-C5-C6 144°; C3-C5-C6-O7 53°; C5-C6-O7-H21 -31°; C6-C8-C9-C10 101°; hydrogen bond O7-H···O4 1.90 Å | 0.27 |
| 5 | C1-O2-C3-O4 -1°; O2-C3-C5-C6 140°; C3-C5-C6-O7 50°; C5-C6-O7-H21 -26°; C6-C8-C9-C10 -65°; hydrogen bond O7-H···O4 1.89 Å | 0.50 |

## COC(=O)C/C(O)=C\[N+](=O)[O-]

| conformer | shape | relative energy (kcal/mol) |
| --- | --- | --- |
| 1 | C1-O2-C3-O4 0°; O2-C3-C5-C6 178°; C3-C5-C6-O7 0°; C5-C6-O7-H17 1°; C6-C8-N9-O10 180°; hydrogen bond O7-H···O4 1.69 Å | 0.00 |
| 2 | C1-O2-C3-O4 2°; O2-C3-C5-C6 165°; C3-C5-C6-O7 109°; C5-C6-O7-H17 -177°; C6-C8-N9-O10 1° | 3.42 |
| 3 | C1-O2-C3-O4 -3°; O2-C3-C5-C6 -15°; C3-C5-C6-O7 110°; C5-C6-O7-H17 -178°; C6-C8-N9-O10 2° | 4.23 |

## COC(=O)C/C(O)=C/c1ccc(Cl)cc1

| conformer | shape | relative energy (kcal/mol) |
| --- | --- | --- |
| 1 | C1-O2-C3-O4 0°; O2-C3-C5-C6 137°; C3-C5-C6-O7 50°; C5-C6-O7-H21 -23°; C6-C8-C9-C10 2°; hydrogen bond O7-H···O4 1.87 Å | 0.00 |
| 2 | C1-O2-C3-O4 0°; O2-C3-C5-C6 140°; C3-C5-C6-O7 49°; C5-C6-O7-H21 -24°; C6-C8-C9-C10 -179°; hydrogen bond O7-H···O4 1.86 Å | 0.01 |

## CO/C=C(/O)CC1CCC1

| conformer | shape | relative energy (kcal/mol) |
| --- | --- | --- |
| 1 | C1-O2-C3-C4 -131°; C3-C4-O5-H15 1°; C3-C4-C6-C7 -105°; C4-C6-C7-C8 171° | 0.00 |
| 2 | C1-O2-C3-C4 132°; C3-C4-O5-H15 -1°; C3-C4-C6-C7 105°; C4-C6-C7-C8 -72° | 0.44 |
| 3 | C1-O2-C3-C4 132°; C3-C4-O5-H15 -2°; C3-C4-C6-C7 100°; C4-C6-C7-C8 173° | 0.60 |
| 4 | C1-O2-C3-C4 -140°; C3-C4-O5-H15 0°; C3-C4-C6-C7 95°; C4-C6-C7-C8 50° | 0.92 |
| 5 | C1-O2-C3-C4 -143°; C3-C4-O5-H15 -161°; C3-C4-C6-C7 -95°; C4-C6-C7-C8 60° | 1.27 |